**Calculated isomers (isolated molecules, 298.15 K)**

C8H12O (±0.008 eV)

isomer,relative enthalpy (eV)
C#C[C@@H]1C[C@H](CC)CO1,0.017
C#C[C@@H]1C[C@@H](CC)CO1,0.000

C5H6ClFO2 (±0.008 eV)

isomer,relative enthalpy (eV)
O=C(/C=C\[C@@H](O)F)CCl,0.045
O=C(/C=C/[C@@H](O)F)CCl,0.000

C20H32O2Si (±0.04 eV)

isomer,relative enthalpy (eV)
C[Si](C)(C)[C@@H]1CC[C@@H](CCO)C[C@@H](CC(=O)c2ccccc2)C1,0.000
CC[C@@H](C)c1cc(OC)cc2c1[C@@H]([Si](C)(C)C)CC[C@H]2C(C)=O,0.035

C8H11NO (±0.009 eV)

isomer,relative enthalpy (eV)
N[C@H]1C=C[C@@H]([C@@H]2CO2)C=C1,0.004
N[C@H]1C=C[C@H]([C@@H]2CO2)C=C1,0.000

C18H32NO2P (±0.014 eV)

isomer,relative enthalpy (eV)
C=C([C@@](C)(CC)C(C)(C)CP(C)C)[C@]12CC[C@]13OCN[C@@H]3O2,0.000
C=C([C@@]12CC[C@@]13OCN[C@@H]3O2)[C@@](C)(CC)C(C)(C)CP(C)C,1.626

C8H8F4N2O2S2 (±0.012 eV)

isomer,relative enthalpy (eV)
C[C@@H](c1nnsc1/C=C(\F)S(C)(=O)=O)C(F)(F)F,0.000
C[C@@H](c1nnsc1/C=C(/F)S(C)(=O)=O)C(F)(F)F,0.166